Bonds broken and formed, computed (gas phase, 298.15 K, bond dissociation enthalpies in kJ/mol, from a machine-learned potential, ±2 kJ/mol)

CC#CC(CS)CC=O + ClCl -> CC#CCl + O=CCC(Cl)CS
Broken: C-C in CC#CC(CS)CC=O 513, Cl-Cl in ClCl 242
Formed: C-Cl in CC#CCl 459, C-Cl in O=CCC(Cl)CS 347
ΔH = 755 - 806 = -51 kJ/mol

O=C(O)CC(=O)NCO + Br -> O=C(O)CBr + O=CNCO
Broken: C-C in O=C(O)CC(=O)NCO 357, Br-H in Br 365
Formed: C-Br in O=C(O)CBr 260, C-H in O=CNCO 398
ΔH = 722 - 658 = 64 kJ/mol

CC(=O)Oc1cscc1C(C)(C)C + Br -> CC(=O)OBr + CC(C)(C)c1ccsc1
Broken: O-C in CC(=O)Oc1cscc1C(C)(C)C 417, Br-H in Br 365
Formed: O-Br in CC(=O)OBr 178, C-H in CC(C)(C)c1ccsc1 479
ΔH = 782 - 657 = 125 kJ/mol

Nc1ccc(-c2ncccn2)cc1 + Cl -> Clc1ccc(-c2ncccn2)cc1 + N
Broken: C-N in Nc1ccc(-c2ncccn2)cc1 440, Cl-H in Cl 431
Formed: C-Cl in Clc1ccc(-c2ncccn2)cc1 407, N-H in N 449
ΔH = 871 - 856 = 15 kJ/mol

CCCPBr + ClCl -> Cl + CC(Cl)CPBr
Broken: H-C in CCCPBr 406, Cl-Cl in ClCl 242
Formed: H-Cl in Cl 431, C-Cl in CC(Cl)CPBr 346
ΔH = 648 - 777 = -129 kJ/mol